Computed conformers (isolated molecules, atoms numbered as in the SMILES, hydrogens last, from a machine-learned potential, ±0.004 eV)

CO[C@@]12CCC[C@H]1[C@@H](Oc1nncs1)CC2

conformer: shape, energy above the lowest (eV)
1: C1-O2-C3-C4 80°; C7-C8-O9-C10 -79°; C8-O9-C10-N11 -4°, 0.000
2: C1-O2-C3-C4 66°; C7-C8-O9-C10 -81°; C8-O9-C10-N11 -2°, 0.005
3: C1-O2-C3-C4 80°; C7-C8-O9-C10 -173°; C8-O9-C10-N11 2°, 0.017

CO[C@@]12CCC[C@H]1[C@H](Oc1nncs1)CC2

1: C1-O2-C3-C4 79°; C7-C8-O9-C10 171°; C8-O9-C10-N11 3°, 0.000
2: C1-O2-C3-C4 66°; C7-C8-O9-C10 173°; C8-O9-C10-N11 0°, 0.004
3: C1-O2-C3-C4 78°; C7-C8-O9-C10 79°; C8-O9-C10-N11 1°, 0.022
4: C1-O2-C3-C4 63°; C7-C8-O9-C10 79°; C8-O9-C10-N11 1°, 0.022
5: C1-O2-C3-C4 79°; C7-C8-O9-C10 -62°; C8-O9-C10-N11 -2°, 0.062

CO[C@@]12CCC[C@@H]1[C@@]1([Si](C)(C)C)SCCC[C@@H]21

1: C1-O2-C3-C4 -65°; C7-C8-Si9-C10 171°; C7 on C8 axial; Si9 on C8 axial; C3 on C17 axial, 0.000
2: C1-O2-C3-C4 52°; C7-C8-Si9-C10 53°, 0.029
3: C1-O2-C3-C4 63°; C7-C8-Si9-C10 -60°, 0.061
4: C1-O2-C3-C4 -60°; C7-C8-Si9-C10 161°, 0.089